Enthalpies of isomers (calculated, gas phase, 298.15 K)

C14H26N2O4S2 (±0.3 kcal/mol):

isomer	relative enthalpy (kcal/mol)
CN(CS[C@@H]1CC[C@@]2(C(=O)O)CCCC[C@@H]2C1)CS(N)(=O)=O	1.3
CN(CS[C@@H]1CC[C@]2(C(=O)O)CCCC[C@H]2C1)CS(N)(=O)=O	0.0
CN(CS[C@@H]1CC[C@]2(C(=O)O)CCCC[C@@H]2C1)CS(N)(=O)=O	1.5
CN(CS[C@@H]1CC[C@@]2(C(=O)O)CCCC[C@H]2C1)CS(N)(=O)=O	1.7

C7H13NO (±0.19 kcal/mol):

isomer	relative enthalpy (kcal/mol)
CC[C@@H]1N[C@@H]1CC(C)=O	0.8
CC[C@@H]1N[C@H]1CC(C)=O	0.0

C10H13BO5 (±0.3 kcal/mol):

isomer	relative enthalpy (kcal/mol)
C#C[C@@H]1CC[C@@]1(C(C)=O)C(=O)OCB(O)O	2.6
C#C[C@@H]1CC[C@]1(C(C)=O)C(=O)OCB(O)O	0.0

C9H17NO2 (±0.2 kcal/mol):

isomer	relative enthalpy (kcal/mol)
CC(=O)O/C=C/N(C)CC(C)C	0.0
CC(=O)O/C=C\N(C)CC(C)C	1.2

C13H14BrN3O3S2 (±0.3 kcal/mol):

isomer	relative enthalpy (kcal/mol)
COC(=O)N(C(=O)[C@@H]1CSC[C@]2(Br)SC[C@@H]12)c1cnccn1	3.9
COC(=O)N(C(=O)[C@@H]1CSC[C@@]2(Br)SC[C@H]12)c1cnccn1	9.6
COC(=O)N(C(=O)[C@@H]1CSC[C@@]2(Br)SC[C@@H]12)c1cnccn1	0.0
COC(=O)N(C(=O)[C@@H]1CSC[C@]2(Br)SC[C@H]12)c1cnccn1	0.9

C11H8N8O2S3 (±1 kcal/mol):

isomer	relative enthalpy (kcal/mol)
O=S(=O)(Nc1cncc(S/C=N/c2ccnnc2)n1)c1nncs1	2.7
O=S(=O)(c1cc2[nH]nc(CSc3cnn[nH]3)c2cn1)c1csnn1	0.0